Geometry, computed (isolated molecules, Å, at the energy minimum)

N#CCC(=N)CCF, C5H7FN2:

Rotational constants (GHz): 2.539, 1.586, 1.190

15
C5H7FN2
H -0.28 -2.46 0.45
F 0.89 1.43 1.58
H -0.43 0.87 -1.38
C -0.48 0.93 -0.29
C 0.83 -1.60 -1.12
H 1.69 0.80 -0.15
C 0.87 1.43 0.19
N -1.96 -0.72 0.81
H 0.98 -1.32 0.94
H 1.05 2.45 -0.14
C -0.85 -0.42 0.27
N 1.32 -1.63 -2.17
H -2.57 0.10 0.84
C 0.20 -1.52 0.20
H -1.25 1.65 -0.03

N#CCC(=N)CO, C4H6N2O:

Rotational constants (GHz): 4.820, 1.709, 1.341

13
C4H6N2O
H -1.56 -2.41 -0.74
C -0.62 -0.73 -0.51
H -0.11 2.11 0.10
C -0.06 0.04 0.65
O -1.34 -1.83 -0.01
N -0.15 -0.30 1.87
H -1.26 -0.06 -1.10
C 0.63 1.35 0.33
H 0.20 -1.04 -1.16
N 2.23 1.12 -1.73
H 1.18 1.67 1.21
C 1.54 1.24 -0.82
H -0.68 -1.18 1.93

N#CCC(=N)Cc1ccco1, C8H8N2O:

Rotational constants (GHz): 1.685, 0.894, 0.673

19
C8H8N2O
N 0.89 -2.21 -2.26
C 0.64 -1.09 -2.15
C 1.27 0.21 0.44
O -0.87 0.90 1.33
H 0.52 0.87 -2.89
H -0.37 -2.29 0.85
H -2.86 -1.64 1.83
C -0.08 -0.14 0.96
H -0.70 0.42 -1.69
H 1.82 0.81 1.16
C -2.05 -0.97 1.59
C 1.20 0.95 -0.88
H 2.29 2.39 -0.33
C -0.75 -1.31 1.09
H 1.82 -0.73 0.29
C 0.35 0.33 -1.96
H -2.81 1.08 2.05
N 1.78 2.05 -1.14
C -2.07 0.37 1.71

N#CCC(=N)S, C3H4N2S:

Rotational constants (GHz): 4.533, 2.163, 1.558

10
C3H4N2S
N -1.37 -0.35 2.33
H 0.50 1.48 0.61
H -1.03 1.44 -0.27
N 0.07 0.07 -1.98
C 0.28 -0.15 -0.75
C -0.91 0.18 1.41
H 0.53 -0.61 -2.58
C -0.30 0.83 0.25
S 1.31 -1.46 -0.16
H 0.93 -1.42 1.12